## Calculated tautomers (isolated molecules, 298.15 K, machine-learned potential, ±0.4 kcal/mol)

tautomer A,tautomer B,ΔH (A to B) (kcal/mol),ΔG (A to B) (kcal/mol),B at equilibrium (%)
C=C(C)C(N)C(=O)O,C=C(C)C(=N)C(O)O,17.2,16.8,<1
C=C(C)C(N)C(=O)O,C=C(C)C(N)=C(O)O,16.3,16.4,<1